## Electron affinities of radicals (calculated, isolated molecules, 298.15 K, ±2 kJ/mol)

{"radical": "O=[N+]([O-])Oc1cccc(C[S])c1", "anion": "O=[N+]([O-])Oc1cccc(C[S-])c1", "electron_affinity_kj_per_mol": 246.3}
{"radical": "[O]B(O)Cc1cccc(CF)c1", "anion": "[O-]B(O)Cc1cccc(CF)c1", "electron_affinity_kj_per_mol": 323.6}